Calculated conformers (gas phase, atoms numbered as in the SMILES, hydrogens last, ±0.4 kJ/mol)

C#Cc1ncc2nnc(/C(=C\C#N)SC)nc2c1NC(F)F

conformer,shape,energy above the lowest (kJ/mol)
1,N8-C9-C10-C11 -135°; C9-C10-S14-C15 35°; C17-C18-N19-C20 -56°; C18-N19-C20-F21 170°,0.0
2,N8-C9-C10-C11 -41°; C9-C10-S14-C15 -45°; C17-C18-N19-C20 -38°; C18-N19-C20-F21 -171°,4.4
3,N8-C9-C10-C11 150°; C9-C10-S14-C15 78°; C17-C18-N19-C20 -27°; C18-N19-C20-F21 -172°,4.6

C#Cc1nccc(/C=N/O)n1

conformer,shape,energy above the lowest (kJ/mol)
1,C6-C7-C8-N9 -1°; C8-N9-O10-H16 180°,0.0
2,C6-C7-C8-N9 -179°; C8-N9-O10-H16 -180°,15.4

C#Cc1nccc(/C=N\O)n1

conformer,shape,energy above the lowest (kJ/mol)
1,C6-C7-C8-N9 -180°; C8-N9-O10-H16 0°; hydrogen bond O10-H···N11 1.76 Å,0.0
2,C6-C7-C8-N9 -1°; C8-N9-O10-H16 180°,1.6
3,C6-C7-C8-N9 -158°; C8-N9-O10-H16 178°,22.0

C#Cc1nccc(Cc2cc(C(N)=O)ncn2)n1

conformer,shape,energy above the lowest (kJ/mol)
1,C6-C7-C8-C9 82°; C7-C8-C9-C10 98°; C10-C11-C12-N13 180°; C11-C12-N13-H25 180°,0.0
2,C6-C7-C8-C9 -79°; C7-C8-C9-C10 -99°; C10-C11-C12-N13 179°; C11-C12-N13-H25 180°,0.0
3,C6-C7-C8-C9 -91°; C7-C8-C9-C10 -96°; C10-C11-C12-N13 178°; C11-C12-N13-H25 179°,0.1

C#Cc1nccc(OC)c1NC(=O)c1nnon1

conformer,shape,energy above the lowest (kJ/mol)
1,C6-C7-O8-C9 8°; C7-C10-N11-C12 59°; C10-N11-C12-O13 -5°; N11-C12-C14-N15 -6°,0.0
2,C6-C7-O8-C9 0°; C7-C10-N11-C12 120°; C10-N11-C12-O13 5°; N11-C12-C14-N15 -175°,5.3
3,C6-C7-O8-C9 2°; C7-C10-N11-C12 49°; C10-N11-C12-O13 -174°; N11-C12-C14-N15 -139°,8.2
4,C6-C7-O8-C9 -2°; C7-C10-N11-C12 -124°; C10-N11-C12-O13 -171°; N11-C12-C14-N15 36°,13.7

C#Cc1nccc(S)c1C(F)F

conformer,shape,energy above the lowest (kJ/mol)
1,C6-C7-S8-H16 -179°; C7-C9-C10-F11 -59°,0.0
2,C6-C7-S8-H16 -1°; C7-C9-C10-F11 -121°,12.9